Bond dissociation enthalpy by substituent (computed, isolated molecules, 298.15 K, ±2 kJ/mol):

substituent,molecule,product,bond dissociation enthalpy (kJ/mol)
ethyl,CCc1cc2ccc(Cc3ccccc3)cc2o1,CCc1cc2ccc(Cc3ccccc3)[c]c2o1 + [H],480
methyl,Cc1cc2ccc(Cc3ccccc3)cc2o1,Cc1cc2ccc(Cc3ccccc3)[c]c2o1 + [H],481
vinyl,C=Cc1cc2ccc(Cc3ccccc3)cc2o1,C=Cc1cc2ccc(Cc3ccccc3)[c]c2o1 + [H],481
mercapto,Sc1cc2ccc(Cc3ccccc3)cc2o1,Sc1cc2ccc(Cc3ccccc3)[c]c2o1 + [H],481
methoxy,COc1cc2ccc(Cc3ccccc3)cc2o1,COc1cc2ccc(Cc3ccccc3)[c]c2o1 + [H],481
fluoro,Fc1cc2ccc(Cc3ccccc3)cc2o1,Fc1cc2ccc(Cc3ccccc3)[c]c2o1 + [H],482
chloro,Clc1cc2ccc(Cc3ccccc3)cc2o1,Clc1cc2ccc(Cc3ccccc3)[c]c2o1 + [H],482
formyl,O=Cc1cc2ccc(Cc3ccccc3)cc2o1,O=Cc1cc2ccc(Cc3ccccc3)[c]c2o1 + [H],482

substituent,molecule,product,bond dissociation enthalpy (kJ/mol)
2-furyl,FCCPc1ccco1,[CH2]CF + [PH]c1ccco1,281
4-pyridyl,FCCPc1ccncc1,[CH2]CF + [PH]c1ccncc1,291
H,FCCP,[CH2]CF + [PH2],302
2-hydroxyethyl,OCCPCCF,OCC[PH] + [CH2]CF,305
dihydroxyboryl,OB(O)PCCF,OB(O)[PH] + [CH2]CF,306
hydroxymethyl,OCPCCF,OC[PH] + [CH2]CF,311
cyanomethyl,N#CCPCCF,N#CC[PH] + [CH2]CF,315
carboxy,O=C(O)PCCF,O=C(O)[PH] + [CH2]CF,315

substituent,molecule,product,bond dissociation enthalpy (kJ/mol)
isopropyl,C=CCC(C)C(C)C,C=C[CH]C(C)C(C)C + [H],353
dimethylamino,C=CCC(C)N(C)C,C=C[CH]C(C)N(C)C + [H],355
aminomethyl,C=CCC(C)CN,C=C[CH]C(C)CN + [H],359
vinyl,C=CCC(C)C=C,C=C[CH]C(C)C=C + [H],360
methoxycarbonyl,C=CCC(C)C(=O)OC,C=C[CH]C(C)C(=O)OC + [H],363
acetoxy,C=CCC(C)OC(C)=O,C=C[CH]C(C)OC(C)=O + [H],364
hydroxy,C=CCC(C)O,C=C[CH]C(C)O + [H],367
amino,C=CCC(C)N,C=C[CH]C(C)N + [H],368